Conformers of CSC/C=C\C(=O)CCc1ccccc1, calculated (gas phase, atoms numbered as in the SMILES, hydrogens last, machine-learned potential, ±0.1 kcal/mol):

conformer	shape	relative energy (kcal/mol)
1	C1-S2-C3-C4 69°; S2-C3-C4-C5 -104°; C4-C5-C6-O7 -23°; C5-C6-C8-C9 -161°; C6-C8-C9-C10 67°	0.00
2	C1-S2-C3-C4 66°; S2-C3-C4-C5 -109°; C4-C5-C6-O7 17°; C5-C6-C8-C9 -102°; C6-C8-C9-C10 61°	0.93
3	C1-S2-C3-C4 71°; S2-C3-C4-C5 -105°; C4-C5-C6-O7 -4°; C5-C6-C8-C9 -56°; C6-C8-C9-C10 -50°	1.11
4	C1-S2-C3-C4 69°; S2-C3-C4-C5 -106°; C4-C5-C6-O7 8°; C5-C6-C8-C9 -179°; C6-C8-C9-C10 -179°	1.19